Calculated geometry and vibrations of C=CN1CCO[C@H](Br)C1, C6H10BrNO (isolated molecules, Å, at the energy minimum)

Vibrational wavenumbers, cm⁻¹: 68, 111, 178, 208, 270, 279, 345, 392, 422, 524, 539, 596, 708, 739, 807, 834, 878, 942, 971, 998, 1022, 1057, 1089, 1122, 1168, 1199, 1244, 1254, 1288, 1302, 1331, 1374, 1380, 1386, 1424, 1434, 1467, 1487, 1497, 1504, 1684, 2941, 2968, 3056, 3093, 3122, 3139, 3153, 3167, 3179, 3267
Zero-point energy: 416.3 kJ/mol
Entropy at 298.15 K (vibrations below 60 cm^-1 counted as 60): 392.1 J/(mol K)
Rotational constants (GHz): 1.781, 0.785, 0.628

19
C=CN1CCO[C@H](Br)C1
H 0.036 -1.562 3.484
C 0.220 -0.268 1.858
C 0.585 1.522 -1.343
Br -2.599 0.807 -1.456
N -0.004 0.131 0.546
H -0.203 2.246 -1.132
H 0.203 -1.651 -0.560
H 0.725 0.489 2.445
C -0.539 -0.862 -0.352
H 1.393 1.670 0.632
C -0.919 -0.239 -1.681
H -1.191 -0.994 -2.410
H -1.418 -1.324 0.091
C -0.145 -1.421 2.431
C 1.077 0.891 -0.062
H -0.635 -2.219 1.896
O 0.078 0.530 -2.235
H 1.941 0.247 -0.275
H 1.396 2.008 -1.878